**Calculated interaction energies of CC(C)CCl and CNC, Cl···C (isolated molecules, molecules kept rigid in the shapes that they have in contact, zero with the same shapes far apart, from a machine-learned potential, ±0.1 kcal/mol)**

distance (Å)	interaction energy (kcal/mol)
3.41	-2.1
3.61	-3.7
3.81	-4.1
4.01	-3.9
4.21	-3.5
4.51	-2.7
4.81	-2.1
5.31	-1.3
5.81	-0.8
6.81	-0.4
7.81	-0.2
9.81	-0.1